Computed bonds broken and formed (gas phase, 298.15 K, bond dissociation enthalpies in kcal/mol, ±0.6 kcal/mol)

CCc1ncccc1C(=O)O + CCl (chloromethane) → CCc1ncccc1C(=O)OC + Cl (hydrogen chloride); broken O-H in CCc1ncccc1C(=O)O 108.7, C-Cl in CCl (chloromethane) 83.6; formed O-C in CCc1ncccc1C(=O)OC 86.8, H-Cl in Cl (hydrogen chloride) 103.0; ΔH 192.3 - 189.8 = 2.5 kcal/mol